# Table of single atoms of Si, Si22, computed

Start (Å):
Si -4.68 -3.24 -0.02
Si -2.43 -3.15 -0.03
Si -0.31 -3.11 0.03
Si 2.05 -3.17 -0.02
Si 4.37 -3.28 0.04
Si 4.76 -1.45 -0.12
Si 4.67 0.88 0.04
Si 4.80 3.20 -0.11
Si 2.43 3.17 0.04
Si 0.21 3.06 -0.02
Si -2.00 3.15 -0.06
Si -4.27 3.27 -0.13
Si -4.78 1.32 0.05
Si -4.76 -0.97 -0.03
Si -4.67 -3.18 -2.52
Si -4.70 -3.20 -4.83
Si -4.77 3.17 -2.48
Si -4.81 3.30 -4.79
Si 4.70 -3.11 -2.36
Si 4.73 -3.05 -4.68
Si 4.74 3.27 -2.29
Si 4.75 3.13 -4.77

Relaxed: Si22
Energy released: 635 kcal/mol, ±2%

Relaxed positions (Å):
Si (-2.32, -1.87, -0.27); Si (-0.04, -1.31, -0.68); Si (2.02, -1.39, 0.69); Si (1.73, -2.43, -1.54); Si (3.65, -3.27, -0.04); Si (4.93, -2.10, -1.84); Si (3.28, -0.45, -1.31); Si (2.89, 0.93, 0.62); Si (0.87, 0.98, -0.57); Si (-1.25, 1.88, -0.50); Si (-2.52, 3.64, -1.44); Si (-4.93, 3.58, -0.94); Si (-4.27, 1.60, -0.02); Si (-2.49, 0.34, 0.74); Si (-2.52, 0.06, -1.65); Si (-1.55, 1.91, -3.01); Si (-4.15, 1.91, -2.47); Si (-3.25, 0.34, -3.87); Si (3.32, -3.96, -2.37); Si (3.09, -1.78, -3.49); Si (2.43, 1.64, -2.20); Si (1.11, -0.23, -2.94)